Acidities, computed (gas phase, 298.15 K, from a machine-learned potential, ±0.02 eV)

**N#CCC1=CC(=O)OC1=O**

| ion formed | atom | deprotonation enthalpy (eV) |
| --- | --- | --- |
| N#C[CH-]C1=CC(=O)OC1=O | C | 13.727 |

**NC(=O)C1=CC(=O)OC1=O**

| ion formed | atom | deprotonation enthalpy (eV) |
| --- | --- | --- |
| [NH-]C(=O)C1=CC(=O)OC1=O | N | 14.898 |

**Nc1ccc(C2=CC(=O)OC2=O)cc1**

| ion formed | atom | deprotonation enthalpy (eV) |
| --- | --- | --- |
| [NH-]c1ccc(C2=CC(=O)OC2=O)cc1 | N | 14.624 |

**O=C(O)CC1=CC(=O)OC1=O**

| ion formed | atom | deprotonation enthalpy (eV) |
| --- | --- | --- |
| O=C(O)[CH-]C1=CC(=O)OC1=O | C | 13.897 |
| O=C([O-])CC1=CC(=O)OC1=O | O | 14.192 |

**O=C1C=C(C(=O)O)C(=O)O1**

| ion formed | atom | deprotonation enthalpy (eV) |
| --- | --- | --- |
| O=C1C=C(C(=O)[O-])C(=O)O1 | O | 14.046 |